Distorted molecules, computed positions (Å) and forces (kcal/mol/Å, ±0.2). Atoms in the order of the SMILES, hydrogens last

**CC(=O)N[C@H]1C=C[C@@H](CC#N)C=C1**

Energy above the relaxed shape: 82.6 kcal/mol

25
positions, forces
C 1.269 0.331 3.488 -80.7 -56.3 55.7
C 0.935 -0.793 2.548 -14.4 30.6 -33.7
O 0.950 -2.007 2.758 2.7 48.6 -2.5
N 0.550 -0.201 1.313 -5.2 -102.0 38.6
C 0.004 -1.103 0.387 38.2 -79.3 -101.7
C -1.441 -0.988 -0.080 46.6 20.1 30.4
C -1.755 -0.395 -1.242 -71.7 -71.5 112.9
C -0.848 -0.056 -2.200 72.5 40.2 -125.2
C -0.801 1.482 -2.285 -39.7 -19.5 -158.2
C -0.388 2.001 -1.134 25.3 39.2 37.5
N 0.007 2.573 -0.243 25.8 30.4 71.0
C 0.631 -0.500 -1.997 -105.3 122.5 -282.7
C 0.965 -1.017 -0.982 103.6 -127.3 279.2
H 1.270 1.292 3.119 -9.9 43.7 -30.6
H 0.464 0.252 4.351 42.0 5.8 -34.4
H 2.202 0.161 3.849 60.5 -14.4 37.1
H 0.407 0.726 1.089 0.3 56.4 8.1
H 0.190 -2.196 0.730 -8.2 47.1 -2.5
H -2.114 -1.309 0.703 -14.6 4.8 -9.0
H -2.816 -0.333 -1.282 -17.1 11.6 -27.8
H -1.197 -0.346 -3.259 12.2 0.1 34.7
H -0.215 1.856 -3.226 -7.8 -17.7 43.9
H -1.781 1.918 -2.551 -0.3 -10.5 9.0
H 1.225 -0.285 -2.987 -17.2 -14.5 51.2
H 2.039 -1.376 -0.810 -37.5 11.9 -0.9

**C#C/C=C\CC1CCC1**

Energy above the relaxed shape: 7.4 kcal/mol

21
positions, forces
C 3.208 -1.198 1.011 -1.4 -0.6 0.0
C 2.111 -1.705 1.002 1.3 0.7 0.0
C 0.825 -2.321 1.022 0.1 -0.1 0.0
C -0.174 -1.995 0.188 -0.2 -0.3 0.8
C -0.113 -0.927 -0.853 -0.5 -1.0 -2.5
C -0.987 0.260 -0.481 5.5 -5.8 -24.0
C -0.899 1.538 -1.346 -6.2 3.6 -17.1
C -1.016 2.369 -0.049 4.6 16.4 -19.5
C -0.527 1.136 0.643 -55.6 -23.4 111.5
H 4.172 -0.753 1.014 0.3 0.1 0.0
H 0.674 -3.094 1.764 -0.1 -0.1 0.0
H -1.115 -2.522 0.302 0.2 0.2 -0.2
H -0.442 -1.332 -1.814 -0.1 -0.5 -0.1
H 0.917 -0.588 -0.974 -0.2 0.0 0.0
H -2.029 -0.052 -0.381 1.2 1.8 3.7
H 0.095 1.632 -1.785 -0.1 -0.1 0.3
H -1.647 1.684 -2.123 -0.3 0.3 -2.0
H -2.053 2.624 0.163 1.2 -3.3 2.9
H -0.406 3.264 0.036 -0.9 1.0 -1.6
H 0.507 1.088 0.873 25.5 1.3 -6.1
H -1.055 0.912 1.693 25.6 9.9 -46.1

**O=NO/C=C\C[N+](=O)[O-]**

Energy above the relaxed shape: 4.8 kcal/mol

13
positions, forces
O 2.915 2.641 -0.145 36.7 10.2 5.7
N 1.829 2.627 -0.465 -27.8 -15.0 -0.2
O 1.194 1.327 0.073 5.2 10.2 -8.4
C -0.089 1.298 -0.336 -22.9 -46.7 25.3
C -0.891 0.246 -0.056 51.6 9.6 9.1
C -0.362 -0.978 0.642 -37.6 12.3 23.4
N -0.590 -2.155 -0.203 33.5 -49.2 -17.0
O 0.378 -2.933 -0.391 -28.0 28.3 7.7
O -1.706 -2.344 -0.646 -4.0 4.5 0.4
H -0.467 2.163 -0.789 -7.0 26.4 -15.9
H -1.901 0.265 -0.320 -29.0 1.6 -10.0
H 0.673 -0.932 0.883 14.6 0.6 0.6
H -0.962 -1.204 1.572 14.8 7.2 -20.5

**CC(=O)[C@@H]1C(=O)NC(=O)[C@H]1CO**

Energy above the relaxed shape: 101.3 kcal/mol

21
positions, forces
C 2.290 -1.172 1.444 -1.8 -1.0 -0.2
C 1.281 -0.079 1.261 18.3 4.6 4.9
O 1.189 0.870 2.005 -4.7 -3.3 -5.6
C 0.339 -0.225 0.064 -83.4 -2.0 88.6
C 0.773 0.167 -1.141 413.0 -237.5 -95.8
O 2.105 -0.501 -1.624 -136.6 66.7 55.5
N 0.348 0.932 -1.970 -123.8 125.5 -66.5
C -0.802 1.378 -1.337 -56.6 45.3 -10.4
O -1.611 2.127 -1.818 1.2 -2.5 3.3
C -0.823 0.763 0.051 -35.6 7.3 28.4
C -2.175 0.154 0.346 -3.6 3.2 -0.3
O -2.338 -0.947 -0.538 1.3 0.8 0.0
H 2.963 -0.923 2.258 -1.2 0.6 0.6
H 2.834 -1.326 0.514 -1.8 1.7 -2.6
H 1.766 -2.103 1.668 -0.2 -0.1 0.2
H -0.015 -1.257 0.022 1.1 0.7 -2.9
H 0.607 1.219 -2.900 14.3 -11.0 2.5
H -0.624 1.563 0.768 0.0 1.1 0.2
H -2.943 0.910 0.179 -0.9 -0.4 0.1
H -2.215 -0.174 1.387 0.8 0.5 0.0
H -3.255 -1.223 -0.525 0.3 0.0 -0.1

**C=CO[C@@H](C=C)C(=O)O**

Energy above the relaxed shape: 28.1 kcal/mol

17
positions, forces
C 0.667 -1.842 -1.139 34.7 -129.5 -4.4
C 0.725 -0.627 -1.511 35.0 72.5 -116.7
O 0.150 0.395 -0.960 -40.0 83.9 42.5
C -0.742 0.195 0.145 32.8 -31.2 18.3
C 0.052 0.003 1.474 24.0 18.5 8.6
C 1.418 0.155 1.623 -57.6 9.5 -43.1
C -1.750 1.358 0.267 -20.9 -70.7 54.2
O -2.613 1.336 1.107 8.8 -4.4 8.1
O -1.707 2.251 -0.622 -0.8 60.0 -46.5
H 1.238 -2.551 -1.870 -30.7 23.8 41.7
H 0.247 -2.215 -0.181 10.6 6.9 -23.9
H 1.177 -0.192 -2.564 -18.4 -40.1 63.8
H -1.255 -0.757 -0.111 -7.4 16.3 10.9
H -0.583 -0.118 2.376 9.9 -1.5 -18.1
H 2.031 0.424 0.736 -8.8 -9.7 19.6
H 1.849 0.173 2.597 6.0 -5.1 9.0
H -0.997 2.023 -1.202 22.8 0.8 -23.8

**CS(=O)(=O)OC[C@@H](O)CN**

Energy above the relaxed shape: 48.1 kcal/mol

21
positions, forces
C -3.023 0.114 0.911 1.9 1.3 0.1
S -1.879 -0.512 -0.269 -21.4 -17.5 -9.7
O -2.569 -0.810 -1.471 -3.5 -1.2 -0.2
O -1.075 -1.504 0.373 -1.2 0.5 -1.6
O -0.996 0.750 -0.586 -6.2 -37.4 -13.5
C 0.174 0.756 0.169 -37.8 226.5 48.9
C 1.426 0.950 -0.521 40.6 -42.9 -32.4
O 2.468 1.396 0.319 -12.9 -2.1 0.8
C 1.712 -0.469 -0.995 29.4 -5.5 -18.8
N 2.011 -1.301 0.171 -1.4 0.8 0.6
H -2.476 0.451 1.787 -0.2 0.5 -0.2
H -3.686 -0.705 1.174 0.5 -0.1 -0.7
H -3.577 0.927 0.452 0.0 0.2 0.1
H 0.154 0.387 1.124 0.2 -45.6 38.8
H -0.005 2.084 0.612 16.7 -72.1 -13.9
H 1.374 1.620 -1.380 -7.3 0.0 4.8
H 2.732 0.602 0.808 0.4 0.1 -0.2
H 0.881 -0.842 -1.598 -0.5 0.3 -0.5
H 2.595 -0.428 -1.630 1.7 -5.4 -2.2
H 1.161 -1.725 0.519 0.7 -0.4 0.3
H 2.639 -2.050 -0.074 0.4 0.0 -0.6